# Computed proton affinities (isolated molecules, 298.15 K, ±1.9 kJ/mol)

## CCC(=O)CBr

ion formed: atom; proton affinity (kJ/mol)
CCC(=[OH+])CBr: O; 807

## O=C(O)Cc1ncon1

O=C(O)Cc1noc[nH+]1: N; 860
O=C(O)Cc1nco[nH+]1: N; 844